Vibrations (calculated, gas phase, harmonic)

C[C@H](c1nnn[nH]1)[C@H]1CCCO[C@@H]1CNc1ncccn1, C13H19N7O

Harmonic vibrations (cm^-1): 38, 43, 64, 72, 75, 102, 118, 142, 166, 189, 202, 216, 245, 275, 296, 305, 339, 373, 382, 414, 447, 470, 490, 524, 529, 573, 616, 634, 650, 672, 696, 712, 781, 798, 816, 833, 851, 859, 872, 884, 924, 932, 984, 998, 1000, 1001, 1011, 1013, 1023, 1053, 1064, 1075, 1087, 1087, 1093, 1113, 1123, 1129, 1136, 1162, 1180, 1196, 1217, 1226, 1242, 1259, 1268, 1295, 1306, 1319, 1322, 1334, 1348, 1374, 1378, 1388, 1391, 1404, 1409, 1414, 1417, 1420, 1444, 1482, 1484, 1485, 1499, 1501, 1503, 1511, 1517, 1578, 1590, 1612, 1649, 2961, 2990, 3023, 3036, 3038, 3044, 3056, 3079, 3088, 3099, 3111, 3119, 3140, 3170, 3175, 3180, 3234, 3449, 3633
Zero-point energy: 210.7 kcal/mol
Entropy at 298.15 K (vibrations below 60 cm^-1 counted as 60): 571.6 J/(mol K)
Rotational constants (GHz): 0.418, 0.254, 0.192

C[C@H](c1nnn[nH]1)[C@@H]1CCCO[C@H]1CNc1ncccn1, C13H19N7O

Harmonic vibrations (cm^-1): 24, 47, 56, 79, 84, 102, 117, 144, 166, 174, 207, 231, 238, 279, 282, 296, 350, 373, 404, 415, 447, 454, 496, 510, 533, 556, 575, 622, 636, 657, 695, 725, 773, 802, 816, 818, 861, 881, 886, 919, 920, 963, 987, 1004, 1006, 1012, 1013, 1016, 1033, 1060, 1072, 1077, 1090, 1095, 1107, 1112, 1121, 1127, 1147, 1154, 1176, 1180, 1219, 1233, 1246, 1264, 1271, 1292, 1304, 1324, 1333, 1339, 1353, 1371, 1381, 1389, 1396, 1409, 1414, 1421, 1423, 1428, 1448, 1471, 1481, 1485, 1493, 1496, 1503, 1511, 1520, 1576, 1610, 1624, 1651, 2980, 2989, 3013, 3024, 3040, 3048, 3056, 3078, 3079, 3092, 3112, 3122, 3134, 3168, 3173, 3175, 3182, 3236, 3647
Zero-point energy: 210.5 kcal/mol
Entropy at 298.15 K (vibrations below 60 cm^-1 counted as 60): 571.0 J/(mol K)
Rotational constants (GHz): 0.403, 0.266, 0.195

C[C@H](c1nnn[nH]1)[C@@H]1CCCO[C@@H]1CNc1ncccn1, C13H19N7O

Harmonic vibrations (cm^-1): 26, 47, 64, 81, 90, 106, 121, 143, 160, 198, 221, 234, 255, 276, 295, 330, 334, 353, 413, 435, 442, 473, 478, 512, 521, 534, 585, 636, 638, 662, 704, 730, 768, 802, 806, 816, 845, 873, 894, 909, 920, 945, 966, 1004, 1008, 1013, 1014, 1017, 1018, 1038, 1071, 1084, 1089, 1094, 1114, 1117, 1125, 1135, 1138, 1156, 1170, 1189, 1215, 1231, 1242, 1270, 1277, 1284, 1312, 1319, 1326, 1339, 1353, 1368, 1374, 1388, 1394, 1411, 1417, 1421, 1426, 1438, 1450, 1462, 1481, 1486, 1496, 1500, 1504, 1512, 1523, 1577, 1611, 1625, 1651, 2986, 3012, 3024, 3040, 3041, 3057, 3078, 3087, 3091, 3105, 3110, 3130, 3137, 3145, 3174, 3176, 3182, 3237, 3645
Zero-point energy: 210.7 kcal/mol
Entropy at 298.15 K (vibrations below 60 cm^-1 counted as 60): 567.3 J/(mol K)
Rotational constants (GHz): 0.399, 0.268, 0.173

C=CN[C@H]1[C@@H](Br)C[C@H](F)C[C@H]1C#N, C9H12BrFN2

Harmonic vibrations (cm^-1): 41, 79, 84, 112, 128, 135, 174, 204, 215, 264, 267, 335, 388, 398, 468, 478, 529, 608, 620, 654, 691, 751, 772, 842, 847, 882, 922, 925, 951, 984, 1001, 1033, 1056, 1068, 1121, 1137, 1173, 1192, 1223, 1234, 1265, 1312, 1315, 1328, 1347, 1358, 1370, 1382, 1391, 1402, 1415, 1437, 1472, 1484, 1519, 1700, 2292, 3021, 3056, 3066, 3070, 3090, 3116, 3125, 3130, 3156, 3202, 3262, 3531
Zero-point energy: 126.7 kcal/mol
Entropy at 298.15 K (vibrations below 60 cm^-1 counted as 60): 481.0 J/(mol K)
Rotational constants (GHz): 0.662, 0.492, 0.320